Computed bond dissociation enthalpies (gas phase, 298.15 K, from a machine-learned potential, ±2 kJ/mol)

N#CCNC(=O)NCC1CC1:

bond	radicals formed	bond dissociation enthalpy (kJ/mol)
C-C	[C]#N + [CH2]NC(=O)NCC1CC1	464.1
C-N	[CH2]C#N + [NH]C(=O)NCC1CC1	335.5
C-N	N#CC[NH] + O=[C]NCC1CC1	394.3
C-N	N#CCN[C]=O + [NH]CC1CC1	402.3
C-N	N#CCNC([NH])=O + [CH2]C1CC1	376.5
C-C	[CH2]NC(=O)NCC#N + [CH]1CC1	390.3
C-H	N#C[CH]NC(=O)NCC1CC1 + hydrogen atom, [H]	352.4
N-H	N#CC[N]C(=O)NCC1CC1 + hydrogen atom, [H]	426.6
N-H	N#CCNC(=O)[N]CC1CC1 + hydrogen atom, [H]	432.8
C-H	N#CCNC(=O)N[CH]C1CC1 + hydrogen atom, [H]	386.6
C-H	N#CCNC(=O)NC[C]1CC1 + hydrogen atom, [H]	449.0
C-H	N#CCNC(=O)NCC1[CH]C1 + hydrogen atom, [H]	456.2

N#CCNC(=O)NCCN:

bond	radicals formed	bond dissociation enthalpy (kJ/mol)
C-C	[C]#N + [CH2]NC(=O)NCCN	469.9
C-N	[CH2]C#N + [NH]C(=O)NCCN	342.0
C-N	N#CC[NH] + NCCN[C]=O	400.0
C-N	N#CCN[C]=O + [NH]CCN	410.3
C-N	N#CCNC([NH])=O + [CH2]CN	401.2
C-C	[CH2]NC(=O)NCC#N + [CH2]N	334.4
C-N	[CH2]CNC(=O)NCC#N + amino radical, [NH2]	373.8
C-H	N#C[CH]NC(=O)NCCN + hydrogen atom, [H]	352.2
N-H	N#CC[N]C(=O)NCCN + hydrogen atom, [H]	438.0
N-H	N#CCNC(=O)[N]CCN + hydrogen atom, [H]	440.5
C-H	N#CCNC(=O)N[CH]CN + hydrogen atom, [H]	397.5
C-H	N#CCNC(=O)NC[CH]N + hydrogen atom, [H]	394.6
N-H	N#CCNC(=O)NCC[NH] + hydrogen atom, [H]	421.2

N#CCNC(=O)NCCc1ccccc1:

bond	radicals formed	bond dissociation enthalpy (kJ/mol)
C-C	[C]#N + [CH2]NC(=O)NCCc1ccccc1	467.7
C-N	[CH2]C#N + [NH]C(=O)NCCc1ccccc1	341.4
C-N	N#CC[NH] + O=[C]NCCc1ccccc1	401.5
C-N	N#CCN[C]=O + [NH]CCc1ccccc1	412.4
C-N	N#CCNC([NH])=O + [CH2]Cc1ccccc1	399.7
C-C	[CH2]NC(=O)NCC#N + benzyl radical, [CH2]c1ccccc1	311.8
C-C	[CH2]CNC(=O)NCC#N + phenyl radical, [c]1ccccc1	443.0
C-H	N#C[CH]NC(=O)NCCc1ccccc1 + hydrogen atom, [H]	355.9
N-H	N#CC[N]C(=O)NCCc1ccccc1 + hydrogen atom, [H]	432.9
N-H	N#CCNC(=O)[N]CCc1ccccc1 + hydrogen atom, [H]	437.6
C-H	N#CCNC(=O)N[CH]Cc1ccccc1 + hydrogen atom, [H]	401.0
C-H	N#CCNC(=O)NC[CH]c1ccccc1 + hydrogen atom, [H]	391.6
C-H	N#CCNC(=O)NCCc1[c]cccc1 + hydrogen atom, [H]	469.6
C-H	N#CCNC(=O)NCCc1c[c]ccc1 + hydrogen atom, [H]	470.3
C-H	N#CCNC(=O)NCCc1cc[c]cc1 + hydrogen atom, [H]	472.1

N#CCNC(=O)NCF:

bond	radicals formed	bond dissociation enthalpy (kJ/mol)
C-C	[C]#N + [CH2]NC(=O)NCF	463.8
C-N	[CH2]C#N + [NH]C(=O)NCF	340.5
C-N	N#CC[NH] + O=[C]NCF	399.5
C-N	N#CCN[C]=O + [NH]CF	399.1
C-N	N#CCNC([NH])=O + [CH2]F	408.9
C-F	[CH2]NC(=O)NCC#N + fluorine atom, [F]	461.4
C-H	N#C[CH]NC(=O)NCF + hydrogen atom, [H]	357.3
N-H	N#CC[N]C(=O)NCF + hydrogen atom, [H]	435.6
N-H	N#CCNC(=O)[N]CF + hydrogen atom, [H]	442.4
C-H	N#CCNC(=O)N[CH]F + hydrogen atom, [H]	415.5